Bond lengths and angles, calculated (isolated molecules, atoms numbered as in the SMILES, hydrogens last):

**OB(O)C1=C[C@@H]1Oc1ccccc1**

bond: length (Å)
O1-B2: 1.358
B2-O3: 1.356
B2-C4: 1.554
C4=C5: 1.309
C5-C6: 1.459
C6-O7: 1.419
O7-C8: 1.360
C8:C9: 1.395
C9:C10: 1.397
C10:C11: 1.386
C11:C12: 1.395
C12:C13: 1.385
C6-C4: 1.499
C13:C8: 1.397
O1-H14: 0.962
O3-H15: 0.960
C5-H16: 1.074
C6-H17: 1.085
C9-H18: 1.080
C10-H19: 1.081
C11-H20: 1.080
C12-H21: 1.081
C13-H22: 1.080

angle: value (degrees)
O1-B2-O3: 119.7
O1-B2-C4: 122.0
O3-B2-C4: 118.4
B2-C4-C5: 150.5
B2-C4-C6: 146.3
C5-C4-C6: 62.2
C4-C5-C6: 65.3
C5-C6-O7: 116.8
C5-C6-C4: 52.5
O7-C6-C4: 119.0
C6-O7-C8: 116.3
O7-C8-C9: 124.1
O7-C8-C13: 116.1
C9-C8-C13: 119.8

**OB(O)C1=C[C@@H]1S**

bond: length (Å)
O1-B2: 1.361
B2-O3: 1.354
B2-C4: 1.547
C4=C5: 1.304
C5-C6: 1.472
C6-S7: 1.812
C6-C4: 1.515
O1-H8: 0.963
O3-H9: 0.960
C5-H10: 1.075
C6-H11: 1.083
S7-H12: 1.338

angle: value (degrees)
O1-B2-O3: 120.4
O1-B2-C4: 118.5
O3-B2-C4: 121.1
B2-C4-C5: 155.3
B2-C4-C6: 137.7
C5-C4-C6: 62.4
C4-C5-C6: 65.8
C5-C6-S7: 118.9
C5-C6-C4: 51.7
S7-C6-C4: 118.7

**OB(O)[C@@H]1C=C1F**

bond: length (Å)
O1-B2: 1.359
B2-O3: 1.366
B2-C4: 1.564
C4-C5: 1.593
C5=C6: 1.279
C6-F7: 1.312
C6-C4: 1.478
O1-H8: 0.960
O3-H9: 0.959
C4-H10: 1.088
C5-H11: 1.071

angle: value (degrees)
O1-B2-O3: 118.9
O1-B2-C4: 119.2
O3-B2-C4: 121.9
B2-C4-C5: 118.2
B2-C4-C6: 120.7
C5-C4-C6: 49.1
C4-C5-C6: 60.8
C5-C6-F7: 148.2
C5-C6-C4: 70.1
F7-C6-C4: 141.6

**OB(O)[C@@H]1C=C1Oc1ccccc1**

bond: length (Å)
O1-B2: 1.361
B2-O3: 1.367
B2-C4: 1.561
C4-C5: 1.566
C5=C6: 1.290
C6-O7: 1.327
O7-C8: 1.386
C8:C9: 1.387
C9:C10: 1.394
C10:C11: 1.387
C11:C12: 1.393
C12:C13: 1.386
C6-C4: 1.489
C13:C8: 1.390
O1-H14: 0.959
O3-H15: 0.960
C4-H16: 1.088
C5-H17: 1.072
C9-H18: 1.077
C10-H19: 1.081
C11-H20: 1.080
C12-H21: 1.080
C13-H22: 1.080

angle: value (degrees)
O1-B2-O3: 118.8
O1-B2-C4: 119.5
O3-B2-C4: 121.7
B2-C4-C5: 118.5
B2-C4-C6: 120.1
C5-C4-C6: 49.9
C4-C5-C6: 61.9
C5-C6-O7: 154.3
C5-C6-C4: 68.2
O7-C6-C4: 137.5
C6-O7-C8: 119.2
O7-C8-C9: 124.0
O7-C8-C13: 114.6
C9-C8-C13: 121.4

**OC1=C[C@@H]1C1CC1**

bond: length (Å)
O1-C2: 1.339
C2=C3: 1.292
C3-C4: 1.535
C4-C5: 1.496
C5-C6: 1.502
C6-C7: 1.503
C4-C2: 1.479
C7-C5: 1.505
O1-H8: 0.960
C3-H9: 1.072
C4-H10: 1.093
C5-H11: 1.083
C6-H12: 1.079
C6-H13: 1.081
C7-H14: 1.079
C7-H15: 1.081

angle: value (degrees)
O1-C2-C3: 147.8
O1-C2-C4: 145.3
C3-C2-C4: 66.9
C2-C3-C4: 62.4
C3-C4-C5: 121.5
C3-C4-C2: 50.7
C5-C4-C2: 122.1
C4-C5-C6: 118.6
C4-C5-C7: 118.9
C6-C5-C7: 60.0
C5-C6-C7: 60.1
C6-C7-C5: 59.9

**OC1=C[C@@H]1CF**

bond: length (Å)
O1-C2: 1.332
C2=C3: 1.289
C3-C4: 1.537
C4-C5: 1.498
C5-F6: 1.399
C4-C2: 1.479
O1-H7: 0.961
C3-H8: 1.071
C4-H9: 1.090
C5-H10: 1.090
C5-H11: 1.090

angle: value (degrees)
O1-C2-C3: 149.0
O1-C2-C4: 143.9
C3-C2-C4: 67.1
C2-C3-C4: 62.4
C3-C4-C5: 120.4
C3-C4-C2: 50.6
C5-C4-C2: 120.0
C4-C5-F6: 109.6